**Geometry, calculated (isolated molecules, Å, at the energy minimum)**

39
C16H22O
H -1.635 -3.464 -0.958
H 1.276 2.837 -2.099
H -2.987 -2.683 -2.821
C -2.892 -0.878 1.253
O -2.867 0.480 0.834
C 0.683 1.301 1.376
H -0.466 5.036 0.341
H 1.804 0.469 -1.696
C 1.453 -0.980 0.582
C -1.529 -1.540 1.157
C 0.591 3.219 -0.103
H -1.608 -2.578 1.495
H 0.676 -2.905 0.013
H 1.188 5.279 -0.211
H -0.005 3.249 1.956
C 0.388 2.644 1.149
C -1.705 -2.400 -1.170
H 2.844 -2.829 -1.041
C 1.184 0.494 0.358
H -0.859 -1.036 1.858
H 1.230 -1.184 1.634
H 4.521 -2.313 -0.475
C 0.549 -1.861 -0.289
H -3.265 -0.954 2.279
C 3.450 -2.186 -0.419
C 2.919 -1.273 0.394
H 0.884 -1.793 -1.326
C 1.403 1.074 -0.892
C 1.108 2.411 -1.118
H -2.546 -0.932 -2.419
H 3.584 -0.657 0.991
H -3.607 -1.373 0.597
C -2.451 -1.986 -2.193
H 0.521 0.879 2.361
H -1.048 -0.472 -0.628
C -0.938 -1.492 -0.255
C 0.293 4.670 -0.348
H -0.062 4.831 -1.365
H -2.081 0.897 1.197
SMILES: C=C[C@@H](CCO)C[C@@H](C=C)c1ccc(C)cc1

20
C6H7N3O3S
C 1.674 2.774 -3.307
H 1.229 2.509 -4.265
H 1.812 3.850 -3.282
C 0.161 0.694 -0.601
C -1.522 -3.134 3.418
H -0.607 -3.188 4.001
C -0.565 -0.648 0.914
O 0.335 -2.739 1.611
C -0.516 -1.898 1.734
H 1.762 0.617 -1.849
H 2.636 2.274 -3.217
H -1.601 -4.021 2.796
N -1.512 0.244 1.076
O -0.236 3.058 -1.882
O -1.523 -1.955 2.605
C 0.721 2.387 -2.214
N 0.971 1.186 -1.597
N 0.409 -0.448 -0.021
S -1.243 1.476 0.013
H -2.386 -3.038 4.065
SMILES: COC(=O)c1nsc(NC(C)=O)n1

30
C10H7ClN8O3S
C 1.520 -2.040 1.654
H -3.046 -2.894 -1.984
C -2.358 -1.915 -0.167
C -1.644 0.174 -0.505
H 1.780 -0.020 4.131
O 0.391 3.415 1.039
N 1.776 -1.669 2.912
N -1.928 0.156 -1.802
C 1.599 -0.375 3.126
H -0.222 1.861 -2.544
C 0.537 1.257 0.018
N 1.037 -3.046 -0.530
H 1.102 2.919 -1.949
C -2.647 -1.998 -1.534
S 1.554 -3.620 1.006
C 1.132 -1.165 0.632
N 1.215 0.559 2.235
C 0.824 1.908 -2.247
N -2.446 -0.958 -2.323
H -1.272 2.269 -0.573
Cl -2.641 -3.271 0.848
N -1.867 -0.829 0.366
O 1.098 0.978 -1.197
C 0.996 0.184 0.990
N 1.146 2.595 0.550
N 0.866 -1.787 -0.572
O 2.345 2.717 0.406
C -0.992 1.411 0.031
H 1.451 1.596 -3.075
H -1.307 1.585 1.056
SMILES: CO[C@@](Cc1nncc(Cl)n1)(c1ncnc2snnc12)[N+](=O)[O-]

26
C12H11NO2
H 2.722 -3.522 0.800
N -4.779 -0.269 0.440
C -3.096 1.224 1.285
C -3.819 -0.911 -0.225
H 2.060 -1.166 -1.853
H -5.200 1.292 1.709
C 1.592 0.894 -0.163
O 2.214 -0.280 -2.197
H -0.024 0.024 -1.175
C 0.304 0.579 -0.309
C -2.479 -0.539 -0.200
H -4.134 -1.765 -0.810
H 4.669 -0.290 -1.098
C -0.687 1.029 0.700
H 4.185 0.452 0.427
H 1.887 1.472 0.707
C 3.843 -0.175 -0.397
H -1.758 -1.112 -0.764
H -2.835 2.070 1.902
C 3.441 -1.488 0.103
C -2.103 0.555 0.574
H 3.064 1.425 -1.578
C 2.675 0.510 -1.126
C -4.407 0.783 1.178
O -0.381 1.776 1.611
C 3.046 -2.569 0.460
SMILES: C#CC[C@@H](O)/C=C/C(=O)c1ccncc1

52
C17H29NO3S2
H -2.450 0.705 -0.494
C -0.044 0.208 3.008
H -2.052 2.409 -0.578
C -1.648 1.426 -0.321
C 1.104 -0.706 3.407
C 2.303 1.038 1.978
C -1.136 -2.254 -4.819
H 3.197 -0.803 6.081
C 3.393 -0.044 4.027
O 1.154 2.085 0.204
H 0.488 2.970 -1.470
H 0.079 1.183 3.492
H 1.041 0.139 5.396
N -1.015 1.152 -2.664
C 1.327 -0.805 4.924
H -1.195 2.075 -3.033
H -0.991 -0.197 3.372
H 3.315 0.981 4.401
H 0.734 -1.594 5.386
O -0.514 0.889 -5.053
C -1.232 1.404 1.157
H -0.232 0.039 -1.129
H -2.110 1.165 1.761
H 4.439 -0.224 3.781
S -2.615 -3.262 -5.162
H 0.892 -1.705 3.016
C -1.611 -1.162 -3.866
C 1.252 0.848 0.900
H -0.897 2.394 1.464
H -2.880 -0.231 -5.311
C -2.989 -0.730 -4.348
H -3.468 -0.045 -3.650
C 2.834 -1.004 5.074
C -0.523 1.079 -1.286
C 0.717 1.957 -1.131
C -3.783 -2.021 -4.505
C 2.463 -0.219 2.818
H 2.867 -1.007 2.177
C -0.128 0.402 1.494
H 1.511 1.548 -1.764
H 2.010 1.882 2.608
H -0.387 -0.569 1.057
H -4.612 -1.909 -5.200
H -0.764 -1.816 -5.744
H -0.361 -2.873 -4.377
O 0.809 -0.410 -3.389
H 1.611 0.081 0.202
H 3.103 -2.032 4.820
H -4.169 -2.366 -3.548
S -0.427 0.164 -3.824
H 3.246 1.311 1.503
H -1.659 -1.548 -2.845
SMILES: O=S(=O)(N[C@@H]1CC[C@@H]2C[C@@H]3CCC[C@@H]3C[C@@H]2OC1)[C@H]1CCSC1

33
C16H16O
H -0.794 -1.300 -2.678
H -2.477 -0.944 4.626
H -2.472 2.376 2.117
C 2.453 0.531 -1.679
H -1.119 -2.772 -0.874
C 0.340 -0.492 -1.039
C 0.121 -0.801 -2.388
H -0.840 2.295 2.758
C -0.909 -0.007 1.068
C -2.395 0.114 4.424
C 1.516 0.175 -0.710
H 1.726 0.405 0.326
C -1.322 -2.085 -0.064
H 4.040 2.160 -3.250
C 1.039 -0.455 -3.362
H 3.356 1.038 -1.378
C -2.489 -1.565 1.981
C 4.249 1.191 -3.707
H 4.866 0.597 -3.031
C -1.812 -0.344 2.078
C -1.880 2.049 2.972
C -2.243 -2.424 0.920
H -3.226 -1.828 2.727
H -0.402 0.947 1.101
H 4.778 1.339 -4.643
C -2.053 0.576 3.215
C 2.213 0.215 -3.012
C -0.643 -0.867 -0.001
H 0.863 -0.683 -4.404
H -2.773 -3.364 0.857
H -2.183 2.617 3.849
H -2.581 0.794 5.243
O 3.054 0.512 -4.038
SMILES: C=C(C)c1cccc(-c2ccc(OC)cc2)c1